**Isomers (calculated, isolated molecules, 298.15 K)**

C5H12OSSi (±0.008 eV)

| isomer | relative enthalpy (eV) |
| --- | --- |
| C[Si](C)(C)O/C=C/S | 0.090 |
| C[Si](C)(C)O/C=C\S | 0.000 |

C12H17NOS (±0.011 eV)

| isomer | relative enthalpy (eV) |
| --- | --- |
| O[C@H]1C[C@H](S)C[C@H](Nc2ccccc2)C1 | 0.062 |
| O[C@H]1C[C@H](S)C[C@@H](Nc2ccccc2)C1 | 0.039 |
| O[C@H]1C[C@@H](S)C[C@H](Nc2ccccc2)C1 | 0.012 |
| O[C@H]1C[C@@H](S)C[C@@H](Nc2ccccc2)C1 | 0.000 |

C10H11F3N2OS (±0.012 eV)

| isomer | relative enthalpy (eV) |
| --- | --- |
| FC(F)(F)O[C@]12CCCC[C@@H]1c1nscc1N2 | 0.077 |
| FC(F)(F)O[C@]12CCCC[C@H]1c1nscc1N2 | 0.000 |

C6H5FN4O3 (±0.03 eV)

| isomer | relative enthalpy (eV) |
| --- | --- |
| O/N=C\O/N=C/c1nnc(O)cc1F | 0.629 |
| F[C@H](COc1cnco1)c1nnon1 | 0.000 |

C2H7B2NO4 (±0.008 eV)

| isomer | relative enthalpy (eV) |
| --- | --- |
| OB(O)/C=N\CB(O)O | 0.311 |
| OB(O)/C=N/CB(O)O | 0.000 |

C9H20F2N2Si (±0.01 eV)

| isomer | relative enthalpy (eV) |
| --- | --- |
| CNC[Si](C)(C)C(F)(F)[C@H]1CC[C@H]1N | 0.077 |
| CNC[Si](C)(C)C(F)(F)[C@H]1CC[C@@H]1N | 0.000 |